Torsional profiles, calculated (isolated molecules, the rest relaxed at each angle, atoms numbered as in the SMILES, hydrogens last, from a machine-learned potential, ±0.4 kJ/mol):

C=C[C@@H]1C[C@@H]1[Si](C)(C)C

C1-C2-C3-C4 angle (degrees): energy (kJ/mol)
-165: 1.0
-150: 0.0
-135: 0.6
-120: 4.0
-105: 8.5
-90: 11.8
-75: 11.8
-60: 9.1
-45: 5.8
-30: 3.2
-15: 2.9
0: 5.3
15: 10.0
30: 15.2
45: 18.3
60: 19.2
75: 17.3
90: 14.1
105: 11.8
120: 11.2
135: 11.0
150: 9.6
165: 6.9
180: 3.6

Fc1cccc(C(F)(F)F)c1

C5-C6-C7-F8 angle (degrees): energy (kJ/mol)
-165: 0.0
-150: 0.0
-135: 0.1
-120: 0.1
-105: 0.1
-90: 0.0
-75: 0.0
-60: 0.1
-45: 0.0
-30: 0.0
-15: 0.1
0: 0.1
15: 0.1
30: 0.0
45: 0.0
60: 0.1
75: 0.0
90: 0.0
105: 0.1
120: 0.1
135: 0.1
150: 0.0
165: 0.0
180: 0.1